Computed bonds broken and formed (isolated molecules, 298.15 K, bond dissociation enthalpies in kJ/mol, from a machine-learned potential, ±2 kJ/mol)

CSC1CCNCC1 + water, O -> CSC1CCN(O)CC1 + hydrogen, [H][H]; broken N-H in CSC1CCNCC1 398, O-H in water, O 496; formed N-O in CSC1CCN(O)CC1 263, H-H in hydrogen, [H][H] 435; ΔH 894 - 698 = 196 kJ/mol